Heats of reaction (calculated, gas phase, 298.15 K, machine-learned potential, ±0.7 kcal/mol)

| reaction | reaction enthalpy (kcal/mol) | Gibbs energy of reaction (kcal/mol) |
| --- | --- | --- |
| CC(C)C1CCCC(N(C)C)O1 + C → CC + CCC1CCCC(N(C)C)O1 | 3.7 | 2.5 |
| CC(C)C1CCCC(N(C)C)O1 + ClCl → CC(CCl)C1CCCC(N(C)C)O1 + Cl | -28.3 | -27.7 |
| CC(C)C1CCCC(N(C)C)O1 + ClCl → CC(C)C1CC(Cl)CC(N(C)C)O1 + Cl | -31.6 | -31.1 |
| CC(C)C1CCCC(N)O1 + C → CC1CCCC(N)O1 + CCC | 3.6 | 1.9 |
| CC(C)C1CCCC(N)O1 + ClCl → CC(C)(Cl)C1CCCC(N)O1 + Cl | -33.1 | -32.0 |
| CC(C)C1CCCC(N)O1 + ClCl → CC(C)C1CCC(Cl)C(N)O1 + Cl | -30.5 | -29.6 |
| CC(C)C1CCCC(S)O1 + ClCl → CC(C)(Cl)C1CCCC(S)O1 + Cl | -32.9 | -31.8 |
| CC(C)C1CCCC(S)O1 + C → CC1CCCC(S)O1 + CCC | 3.2 | 1.5 |
| CC(C)C1CCCC(S)O1 + C → CC + CCC1CCCC(S)O1 | 3.1 | 2.1 |
| CC(C)C1CCCC(S)O1 + ClCl → CC(C)C1(Cl)CCCC(S)O1 + Cl | -34.9 | -33.8 |
| CC(C)C1CCCC(c2ccccc2)O1 + O[N+](=O)[O-] → CC(C)C1CCCC(c2ccccc2[N+](=O)[O-])O1 + O | -28.9 | -26.9 |
| CC(C)C1CCCC(c2ccccc2)O1 + ClCl → CC(C)C1CC(Cl)CC(c2ccccc2)O1 + Cl | -32.0 | -31.4 |
| CC(C)C1CCCC(c2ccccc2)O1 + O[N+](=O)[O-] → CC(C)C1CCCC(c2cccc([N+](=O)[O-])c2)O1 + O | -31.0 | -29.2 |
| CC(C)C1CCCC(c2ccccc2)O1 + ClCl → CC(C)C1CCCC(c2ccc(Cl)cc2)O1 + Cl | -29.9 | -29.2 |